# Acidities (calculated, gas phase, 298.15 K, ±0.6 kcal/mol)

## CC(C)(C)c1cc(Cc2ccccc2)c(CN)o1

ion formed: atom | deprotonation enthalpy (kcal/mol)
CC(C)(C)c1cc(Cc2ccccc2)c(C[NH-])o1: N | 384.9

## CC(C)(C)c1cc(O)oc1S(C)(=O)=O

CC(C)(C)c1cc([O-])oc1S(C)(=O)=O: O | 320.5
[CH2-]S(=O)(=O)c1oc(O)cc1C(C)(C)C: C | 360.7

## CC(C)(C)c1cc(S)oc1N

CC(C)(C)c1cc([S-])oc1N: S | 337.2
CC(C)(C)c1cc(S)oc1[NH-]: N | 352.4

## CC(C)(C)c1oc(CO)cc1Cc1ccccc1

CC(C)(C)c1oc(C[O-])cc1Cc1ccccc1: O | 370.7

## CC(C)(C)c1oc(N)cc1C(F)(F)F

CC(C)(C)c1oc([NH-])cc1C(F)(F)F: N | 354.2